Relaxed molecules: calculated positions (Å); atoms in no particular order

H1: at (-1.175, -0.158, 0.561)
H2: at (0.748, 0.623, 2.845)
C3: at (1.110, 1.206, -3.312)
C4: at (-0.307, 0.255, 1.060)
H5: at (-2.032, -0.836, 2.794)
N6: at (-0.959, -0.433, 4.500)
C7: at (0.358, -0.760, -1.488)
C8: at (0.453, -1.058, -2.845)
H9: at (-1.813, -1.014, 6.049)
O10: at (0.584, 0.903, 0.263)
C11: at (1.011, 1.520, -1.964)
H12: at (1.405, 1.971, -4.015)
C13: at (-0.136, 0.204, 2.385)
C14: at (0.827, -0.081, -3.760)
C15: at (-1.135, -0.404, 3.232)
H16: at (1.220, 2.514, -1.597)
H17: at (0.246, -2.063, -3.182)
H18: at (0.102, -1.530, -0.775)
H19: at (0.904, -0.321, -4.810)
C20: at (0.629, 0.534, -1.062)
O21: at (-2.043, -1.071, 5.119)

Bonds of each atom but hydrogen, with their lengths:
C3: C11 1.388, H12 1.080, C14 1.392
C4: H1 1.083, O10 1.360, C13 1.337
N6: C15 1.280, O21 1.402
C7: C8 1.393, H18 1.080, C20 1.389
C8: C7 1.393, C14 1.390, H17 1.080
O10: C4 1.360, C20 1.376
C11: C3 1.388, H16 1.080, C20 1.390
C13: H2 1.081, C4 1.337, C15 1.444
C14: C3 1.392, C8 1.390, H19 1.080
C15: H5 1.088, N6 1.280, C13 1.444
C20: C7 1.389, O10 1.376, C11 1.390
O21: N6 1.402, H9 0.960

Double bonds: C4=C13, N6=C15
Aromatic bonds: C3:C11, C3:C14, C7:C8, C7:C20, C8:C14, C11:C20

SMILES: O/N=C/C=C/Oc1ccccc1

Atoms in the order of the SMILES: O21, N6, C15, C13, C4, O10, C20, C7, C8, C14, C3, C11

H1: at (0.482, 2.074, 2.960)
C2: at (-0.431, 0.377, 2.019)
C3: at (0.432, -1.838, 0.077)
H4: at (0.244, -0.062, -3.621)
C5: at (0.095, 0.593, 0.651)
C6: at (-0.121, -0.315, -2.627)
C7: at (0.485, -0.366, -0.209)
H8: at (-0.865, 1.343, 3.872)
H9: at (0.202, 1.627, 0.346)
H10: at (-0.338, -1.387, -2.612)
H11: at (1.858, -0.523, -1.837)
H12: at (-1.171, 2.340, 2.430)
C13: at (0.946, 0.021, -1.586)
H14: at (-0.539, -2.247, -0.210)
H15: at (1.193, -2.358, -0.503)
H16: at (1.155, 1.089, -1.635)
O17: at (-1.302, 0.442, -2.440)
H18: at (0.553, -2.048, 1.133)
O19: at (-0.798, -0.708, 2.430)
H20: at (-1.579, 0.336, -1.526)
C21: at (-0.501, 1.609, 2.885)

Bonds of each atom but hydrogen, with their lengths:
C2: C5 1.481, O19 1.217, C21 1.508
C3: C7 1.500, H14 1.092, H15 1.089, H18 1.083
C5: C2 1.481, C7 1.346, H9 1.083
C6: H4 1.089, H10 1.094, C13 1.528, O17 1.415
C7: C3 1.500, C5 1.346, C13 1.503
C13: C6 1.528, C7 1.503, H11 1.091, H16 1.089
O17: C6 1.415, H20 0.961
O19: C2 1.217
C21: H1 1.090, C2 1.508, H8 1.085, H12 1.091

Double bonds: C2=O19, C5=C7

SMILES: CC(=O)/C=C(\C)CCO

Atoms in the order of the SMILES: C21, C2, O19, C5, C7, C3, C13, C6, O17